# Vibrations, computed (gas phase, harmonic)

## O/C(=C\c1cccs1)CBr, C7H7BrOS

Frequencies (harmonic, cm-1): 45, 56, 99, 135, 184, 273, 300, 344, 374, 487, 519, 550, 598, 654, 685, 710, 711, 774, 813, 854, 875, 905, 914, 925, 1069, 1097, 1140, 1185, 1234, 1241, 1268, 1313, 1382, 1410, 1467, 1477, 1557, 1730, 3102, 3186, 3192, 3206, 3225, 3251, 3764
Zero-point energy: 77.6 kcal/mol
Entropy at 298.15 K (vibrations below 60 cm^-1 counted as 60): 425.1 J/(mol K)
Rotational constants (GHz): 2.896, 0.297, 0.280

## C#CC[C@@H]1C[N@]1NC(C)=O, C7H10N2O

Frequencies (harmonic, cm-1): 54, 66, 75, 114, 137, 179, 271, 320, 341, 373, 449, 479, 543, 597, 626, 642, 652, 656, 769, 818, 893, 942, 967, 985, 1001, 1056, 1079, 1092, 1124, 1150, 1179, 1265, 1275, 1304, 1321, 1402, 1433, 1469, 1478, 1495, 1505, 1519, 1764, 2174, 3054, 3061, 3111, 3132, 3152, 3159, 3176, 3251, 3461, 3592
Zero-point energy: 101.8 kcal/mol
Entropy at 298.15 K (vibrations below 60 cm^-1 counted as 60): 428.8 J/(mol K)
Rotational constants (GHz): 2.094, 0.932, 0.700

## Nc1nnc(F)c(/C=N\O)n1, C4H4FN5O

Frequencies (harmonic, cm-1): 75, 111, 169, 175, 290, 361, 370, 390, 426, 468, 496, 517, 523, 581, 717, 722, 778, 804, 817, 875, 888, 984, 1044, 1096, 1144, 1211, 1333, 1373, 1436, 1492, 1541, 1584, 1600, 1630, 1657, 3223, 3403, 3611, 3740
Zero-point energy: 62.4 kcal/mol
Entropy at 298.15 K (vibrations below 60 cm^-1 counted as 60): 393.1 J/(mol K)
Rotational constants (GHz): 1.482, 1.078, 0.624

## CC(C)(C)CSc1[nH]ccc1S(C)(=O)=O, C10H17NO2S2

Frequencies (harmonic, cm-1): 29, 40, 54, 69, 120, 135, 140, 178, 223, 226, 242, 252, 267, 278, 293, 320, 326, 338, 370, 399, 408, 434, 464, 502, 540, 571, 581, 647, 678, 742, 757, 776, 785, 884, 888, 910, 939, 954, 958, 967, 972, 981, 1022, 1053, 1055, 1084, 1143, 1158, 1178, 1219, 1230, 1271, 1290, 1312, 1319, 1350, 1364, 1402, 1408, 1420, 1431, 1448, 1458, 1466, 1473, 1474, 1486, 1490, 1493, 1512, 1513, 1524, 1561, 3023, 3026, 3032, 3051, 3055, 3098, 3102, 3104, 3107, 3110, 3117, 3131, 3161, 3173, 3266, 3282, 3660
Zero-point energy: 165.5 kcal/mol
Entropy at 298.15 K (vibrations below 60 cm^-1 counted as 60): 544.4 J/(mol K)
Rotational constants (GHz): 0.746, 0.345, 0.276

## Nc1ccc(CSC[SiH3])cc1, C8H13NSSi

Frequencies (harmonic, cm-1): 25, 35, 49, 102, 130, 137, 171, 260, 276, 303, 367, 402, 416, 484, 528, 536, 562, 634, 650, 693, 739, 751, 785, 807, 829, 835, 842, 857, 899, 942, 952, 963, 968, 971, 1034, 1089, 1096, 1141, 1148, 1184, 1198, 1233, 1271, 1306, 1343, 1357, 1440, 1465, 1475, 1558, 1634, 1657, 1675, 2251, 2262, 2266, 3024, 3050, 3082, 3106, 3166, 3169, 3182, 3186, 3566, 3668
Zero-point energy: 118.9 kcal/mol
Entropy at 298.15 K (vibrations below 60 cm^-1 counted as 60): 469.6 J/(mol K)
Rotational constants (GHz): 1.489, 0.397, 0.359

## CC(C)(C)c1ccc(CCO)cc1, C12H18O

Frequencies (harmonic, cm-1): 33, 54, 65, 112, 159, 206, 231, 264, 278, 292, 333, 335, 350, 361, 375, 412, 418, 466, 477, 521, 587, 650, 660, 757, 793, 840, 856, 862, 886, 945, 955, 956, 961, 973, 988, 1037, 1043, 1054, 1057, 1093, 1132, 1140, 1198, 1211, 1225, 1238, 1245, 1246, 1310, 1328, 1349, 1366, 1386, 1400, 1401, 1425, 1430, 1444, 1484, 1487, 1490, 1494, 1509, 1513, 1516, 1525, 1554, 1615, 1663, 3009, 3028, 3029, 3033, 3042, 3097, 3104, 3104, 3107, 3110, 3111, 3115, 3117, 3163, 3172, 3186, 3208, 3810
Zero-point energy: 172.4 kcal/mol
Entropy at 298.15 K (vibrations below 60 cm^-1 counted as 60): 478.1 J/(mol K)
Rotational constants (GHz): 1.858, 0.381, 0.367